## Reaction thermochemistry, calculated (gas phase, 298.15 K, ±2 to 4 kJ/mol)

reaction: type; reaction enthalpy (kJ/mol); ΔG (kJ/mol)
- N#CC(O)(Cl)C[SiH3] + hydrogen chloride (Cl) -> N#CC(O)C[SiH3] + chlorine (ClCl): reverse of the chlorination of a saturated carbon; 122; 119
- CC(O)C#N + C[SiH3] -> N#CC(O)C[SiH3] + methane (C): reverse of the exchange of groups with methane; 2; 7
- N#CC=Cc1ccco1 + water (O) -> N#CC(O)Cc1ccco1: reverse of the loss of water; -11; 37
- N#CC(O)C(Cl)c1ccco1 + hydrogen chloride (Cl) -> N#CC(O)Cc1ccco1 + chlorine (ClCl): reverse of the chlorination of a saturated carbon; 109; 108
- N#CCC(O)CC(Cl)c1ccccc1 + hydrogen chloride (Cl) -> N#CCC(O)CCc1ccccc1 + chlorine (ClCl): reverse of the chlorination of a saturated carbon; 126; 124
- N#CCC(O)CCc1ccccc1Cl + hydrogen chloride (Cl) -> N#CCC(O)CCc1ccccc1 + chlorine (ClCl): reverse of the chlorination of the aromatic ring; 129; 126
- N#Cc1ccc(C(O)CCCl)cc1Cl + hydrogen chloride (Cl) -> N#Cc1ccc(C(O)CCCl)cc1 + chlorine (ClCl): reverse of the chlorination of the aromatic ring; 114; 111
- N#Cc1ccc(C(=O)CCCl)cc1 + hydrogen ([H][H]) -> N#Cc1ccc(C(O)CCCl)cc1: reverse of the loss of hydrogen from the alcohol; -63; -25
- N#Cc1ccc(C(O)Cc2ccc(F)cc2)cc1Cl + hydrogen chloride (Cl) -> N#Cc1ccc(C(O)Cc2ccc(F)cc2)cc1 + chlorine (ClCl): reverse of the chlorination of the aromatic ring; 115; 111
- N#Cc1ccc(C(O)C(Cl)c2ccc(F)cc2)cc1 + hydrogen chloride (Cl) -> N#Cc1ccc(C(O)Cc2ccc(F)cc2)cc1 + chlorine (ClCl): reverse of the chlorination of a saturated carbon; 125; 122
- N#Cc1ccc(C(O)Cc2ccnc(Cl)c2)cc1 + hydrogen chloride (Cl) -> N#Cc1ccc(C(O)Cc2ccncc2)cc1 + chlorine (ClCl): reverse of the chlorination of the aromatic ring; 129; 125
- CC(O)c1ccc(C#N)cc1 + Cc1ccncc1 -> N#Cc1ccc(C(O)Cc2ccncc2)cc1 + methane (C): reverse of the exchange of groups with methane; -13; 2
- N#Cc1ccc(C=CO)cc1 + hydrogen bromide (Br) -> N#Cc1ccc(CC(O)Br)cc1: reverse of the loss of hydrogen bromide; -60; -14
- N#Cc1ccc(CC(O)Br)cc1Cl + hydrogen chloride (Cl) -> N#Cc1ccc(CC(O)Br)cc1 + chlorine (ClCl): reverse of the chlorination of the aromatic ring; 113; 112
- NCC(O)C(N)=O + 2 water (O) -> NC(=O)C(O)C[N+](=O)[O-] + 3 hydrogen ([H][H]): reverse of the reduction of the nitro group with hydrogen; 444; 427
- acetamide (CC(N)=O) + O=[N+]([O-])CCO -> NC(=O)C(O)C[N+](=O)[O-] + methane (C): reverse of the exchange of groups with methane; -28; -13